Distorted molecules, computed positions (Å) and forces (eV/Å, ±0.009). Atoms in the order of the SMILES, hydrogens last

**C=C[C@@H](OC/C=C\C(=O)OC)SC**

Energy above the relaxed shape: 0.461 eV

atom	x (Å)	y (Å)	z (Å)	Fx (eV/Å)	Fy (eV/Å)	Fz (eV/Å)
C1	4.536	-0.404	-0.534	-1.495	0.149	-0.138
C2	3.498	0.389	-0.212	1.071	-2.235	-1.391
C3	2.131	0.158	-0.713	-1.053	0.920	0.774
O4	1.274	0.227	0.450	0.808	-0.196	-1.017
C5	-0.026	-0.244	0.177	-0.358	1.109	0.846
C6	-0.766	-0.079	1.463	-2.240	0.079	1.234
C7	-2.095	-0.420	1.691	3.308	1.268	-0.604
C8	-2.889	-1.005	0.646	-1.259	-1.914	0.409
O9	-2.528	-1.381	-0.446	-0.083	0.650	0.119
O10	-4.145	-1.317	1.152	1.215	0.615	-0.593
C11	-4.969	-1.934	0.193	-1.403	0.192	-1.018
S12	1.630	1.421	-1.957	0.008	-0.597	-0.252
C13	1.884	2.926	-1.026	-0.208	-0.266	-0.842
H14	4.342	-1.261	-1.156	0.159	-0.183	-0.182
H15	5.533	-0.249	-0.205	0.561	0.233	0.306
H16	3.646	1.189	0.416	0.137	1.815	1.307
H17	1.987	-0.789	-1.229	0.197	-0.170	-0.035
H18	-0.031	-1.261	-0.130	0.110	-1.072	-0.336
H19	-0.510	0.335	-0.617	0.087	0.015	0.003
H20	-0.239	0.431	2.307	-0.296	-0.640	-0.950
H21	-2.526	-0.214	2.642	-0.359	0.011	0.387
H22	-5.956	-2.020	0.656	0.255	-0.116	0.060
H23	-4.625	-2.931	-0.113	0.120	0.446	0.109
H24	-5.114	-1.278	-0.705	0.420	-0.673	0.677
H25	1.442	3.706	-1.625	-0.253	0.274	-0.075
H26	1.392	2.843	-0.091	-0.367	0.093	0.905
H27	2.919	3.136	-0.935	0.915	0.189	0.296

Bond to hydrogen, length, relaxed length, force on H away from its neighbour:
C1–H14 1.077 1.082 0.222
C1–H15 1.061 1.081 0.656
C2–H16 1.028 1.084 2.231
C3–H17 1.088 1.096 0.138
C5–H18 1.062 1.093 1.123
C5–H19 1.095 1.093 -0.033
C6–H20 1.118 1.082 -1.149
C7–H21 1.064 1.079 0.493
C11–H22 1.094 1.084 -0.196
C11–H23 1.098 1.087 -0.398
C11–H24 1.122 1.088 -0.990
C13–H25 1.078 1.088 0.344
C13–H26 1.060 1.086 0.962
C13–H27 1.060 1.087 0.956

**CCC[C@@H](Cl)CN**

Energy above the relaxed shape: 0.565 eV

atom	x (Å)	y (Å)	z (Å)	Fx (eV/Å)	Fy (eV/Å)	Fz (eV/Å)
C1	-2.602	-0.521	-1.460	-0.842	1.030	2.556
C2	-1.584	0.404	-0.765	-1.056	0.549	-0.966
C3	-0.423	-0.341	-0.247	1.988	-0.310	-0.507
C4	0.654	0.495	0.392	1.956	1.216	0.757
Cl5	0.058	1.442	1.861	-0.028	-0.510	-0.401
C6	1.975	-0.264	0.818	-3.090	-1.347	1.738
N7	3.003	0.616	1.289	-0.759	0.620	-0.979
H8	-3.465	0.033	-1.815	-0.113	-0.038	0.120
H9	-2.915	-1.308	-0.763	-0.311	0.395	0.157
H10	-2.237	-1.076	-2.236	1.418	-0.982	-2.293
H11	-2.036	0.949	0.057	-0.358	-0.110	0.162
H12	-1.282	1.197	-1.455	0.198	-0.145	-0.111
H13	-0.738	-1.093	0.434	-0.302	-0.761	0.713
H14	0.126	-0.862	-1.063	-0.467	0.139	0.231
H15	1.010	1.325	-0.254	-0.442	-0.553	0.102
H16	2.185	-0.867	-0.032	0.980	-0.165	-0.893
H17	1.655	-1.058	1.615	0.353	1.218	-1.074
H18	2.667	1.007	2.139	-0.355	0.670	0.632
H19	3.807	0.125	1.562	1.230	-0.917	0.057

Bond to hydrogen, length, relaxed length, force on H away from its neighbour:
C1–H8 1.085 1.088 0.031
C1–H9 1.097 1.091 -0.095
C1–H10 1.021 1.091 2.782
C2–H11 1.085 1.090 0.217
C2–H12 1.094 1.093 0.020
C3–H13 1.062 1.094 1.085
C3–H14 1.113 1.095 -0.465
C4–H15 1.110 1.088 -0.614
C6–H16 1.063 1.092 1.001
C6–H17 1.170 1.097 -1.655
N7–H18 0.994 1.012 0.924
N7–H19 0.981 1.010 1.483

**CC(=O)OCN(C)/C=C/B(O)O**

Energy above the relaxed shape: 0.688 eV

atom	x (Å)	y (Å)	z (Å)	Fx (eV/Å)	Fy (eV/Å)	Fz (eV/Å)
C1	-0.813	-3.901	0.215	-0.011	-0.008	0.019
C2	-1.597	-2.629	0.341	0.076	0.018	-0.001
O3	-2.798	-2.537	0.298	-0.051	-0.017	-0.003
O4	-0.786	-1.570	0.511	-0.019	-0.083	-0.021
C5	-1.477	-0.297	0.630	-0.026	0.021	0.313
N6	-0.522	0.736	0.757	-0.617	-0.014	-2.200
C7	0.204	0.828	2.004	0.215	0.107	-0.423
C8	-0.006	1.197	-0.495	6.606	2.622	8.878
C9	1.211	1.924	-0.482	-2.447	-1.256	-1.313
B10	1.682	2.441	-1.853	0.194	0.090	0.104
O11	0.931	2.190	-2.968	-0.031	-0.003	-0.057
O12	2.845	3.151	-2.034	0.041	0.040	-0.061
H13	-0.102	-3.814	-0.603	-0.002	0.001	-0.001
H14	-0.246	-4.071	1.129	-0.008	0.003	-0.013
H15	-1.492	-4.727	0.040	0.007	0.002	0.000
H16	-2.082	-0.149	-0.260	-0.023	-0.019	0.016
H17	-2.116	-0.344	1.507	-0.064	-0.064	0.007
H18	-0.427	0.453	2.807	-0.043	-0.009	-0.067
H19	0.451	1.867	2.210	0.014	0.032	0.015
H20	1.130	0.246	1.980	0.008	0.008	0.013
H21	-0.509	1.019	-1.286	-3.473	-1.246	-5.261
H22	1.793	2.104	0.415	-0.342	-0.224	0.067
H23	1.339	2.561	-3.752	-0.002	0.001	-0.001
H24	3.322	3.295	-1.219	-0.002	-0.001	-0.015

Bond to hydrogen, length, relaxed length, force on H away from its neighbour:
C1–H13 1.087 1.087 0.000
C1–H14 1.089 1.089 -0.016
C1–H15 1.083 1.083 -0.006
C5–H16 1.086 1.086 -0.003
C5–H17 1.086 1.086 0.046
C7–H18 1.088 1.088 -0.021
C7–H19 1.088 1.088 0.037
C7–H20 1.094 1.094 0.002
C8–H21 0.954 1.083 6.425
C9–H22 1.084 1.084 -0.165
O11–H23 0.959 0.959 0.000
O12–H24 0.955 0.955 -0.014